# Calculated reaction energies (gas phase, 298.15 K, ±2 kJ/mol)

reaction: type, ΔH (kJ/mol), ΔG (kJ/mol), log10 K
OCO[SiH3] + chlorine (ClCl) = OC(Cl)O[SiH3] + hydrogen chloride (Cl): chlorination of a saturated carbon, -136.1, -133.7, 23.4
OCO[SiH3] = O=CO[SiH3] + hydrogen ([H][H]): loss of hydrogen from the alcohol, 16.8, -17.0, 3.0
[SiH3]OCBr + hydrogen chloride (Cl) = [SiH3]OCCl + hydrogen bromide (Br): exchange of bromine for chlorine, -5.3, -4.3, 0.8
[SiH3]OCBr + ammonia (N) = NCO[SiH3] + hydrogen bromide (Br): exchange of bromine for amino, -13.0, -10.2, 1.8
[SiH3]OCBr + chlorine (ClCl) = [SiH3]OC(Cl)Br + hydrogen chloride (Cl): chlorination of a saturated carbon, -128.5, -124.5, 21.8
[SiH3]OCC1CC1 + hydrogen ([H][H]) = CC(C)CO[SiH3]: opening of the three-membered ring with hydrogen, -161.0, -127.8, 22.4
[SiH3]OCC1CC1 + hydrogen ([H][H]) = CCCCO[SiH3]: opening of the three-membered ring with hydrogen, -152.9, -120.7, 21.1
[SiH3]OCC1CC1 + chlorine (ClCl) = [SiH3]OCC1CC1Cl + hydrogen chloride (Cl): chlorination of a saturated carbon, -118.6, -116.1, 20.3
[SiH3]OCC1CC1 + methane (C) = methylcyclopropane (CC1CC1) + CO[SiH3]: exchange of groups with methane, 23.9, 15.3, -2.7
[SiH3]OCC1CCC1 + chlorine (ClCl) = [SiH3]OCC1CCC1Cl + hydrogen chloride (Cl): chlorination of a saturated carbon, -138.5, -136.1, 23.8
[SiH3]OCC1CCC1 + hydrogen ([H][H]) = CCCCCO[SiH3]: opening of the four-membered ring with hydrogen, -141.8, -113.1, 19.8
[SiH3]OCC1CCC1 + methane (C) = methylcyclobutane (CC1CCC1) + CO[SiH3]: exchange of groups with methane, 25.5, 16.2, -2.8
[SiH3]OCC1CCC1 + hydrogen ([H][H]) = CCC(C)CO[SiH3]: opening of the four-membered ring with hydrogen, -147.2, -116.5, 20.4
C#CCCP(=O)(O)O + methane (C) = acetylene (C#C) + CCCP(=O)(O)O: exchange of groups with methane, 28.2, 22.3, -3.9
C#CCCP(=O)(O)O + hydrogen ([H][H]) = C=CCCP(=O)(O)O: hydrogenation of the C#C bond to C=C, -167.1, -136.5, 23.9
C#CCCP(=O)(O)O + methane (C) = ethylacetylene (C#CCC) + methylphosphonic acid (CP(=O)(O)O): exchange of groups with methane, 4.5, -9.1, 1.6
C#CCCP(=O)(O)O + chlorine (ClCl) = C#CCC(Cl)P(=O)(O)O + hydrogen chloride (Cl): chlorination of a saturated carbon, -99.8, -99.7, 17.5
C=C(C)CP(=O)(O)O + bromine (BrBr) = CC(Br)(CBr)CP(=O)(O)O: addition of bromine to the C=C bond, -117.3, -64.5, 11.3
C=C(C)CP(=O)(O)O + water (O) = CC(CO)CP(=O)(O)O: addition of water to the C=C bond, -47.7, 6.7, -1.2
C=C(C)CP(=O)(O)O + hydrogen bromide (Br) = CC(C)(Br)CP(=O)(O)O: addition of hydrogen bromide to the C=C bond, -73.4, -23.2, 4.1
C=C(C)CP(=O)(O)O + hydrogen ([H][H]) = CC(C)CP(=O)(O)O: hydrogenation of the C=C bond, -116.6, -80.5, 14.1
C=CCP(=O)(O)O + hydrogen bromide (Br) = O=P(O)(O)CCCBr: addition of hydrogen bromide to the C=C bond, -73.0, -25.7, 4.5
C=CCP(=O)(O)O + methane (C) = propene (C=CC) + methylphosphonic acid (CP(=O)(O)O): exchange of groups with methane, 3.1, -6.3, 1.1
C=CCP(=O)(O)O + 1,3-butadiene (C=CC=C) = O=P(O)(O)CC1CC=CCC1: Diels-Alder reaction with 1,3-butadiene, -167.0, -105.7, 18.5
C=CCP(=O)(O)O + hydrogen bromide (Br) = CC(Br)CP(=O)(O)O: addition of hydrogen bromide to the C=C bond, -75.7, -26.0, 4.6
CC#CCP(=O)(O)O + methane (C) = C#CCP(=O)(O)O + ethane (CC): exchange of groups with methane, 30.5, 31.3, -5.5
CC#CCP(=O)(O)O + chlorine (ClCl) = O=P(O)(O)CC#CCCl + hydrogen chloride (Cl): chlorination of a saturated carbon, -101.1, -96.7, 16.9
CC#CCP(=O)(O)O + hydrogen ([H][H]) = CC=CCP(=O)(O)O: hydrogenation of the C#C bond to C=C, -168.0, -127.9, 22.4
CC#CCP(=O)(O)O + chlorine (ClCl) = CC#CC(Cl)P(=O)(O)O + hydrogen chloride (Cl): chlorination of a saturated carbon, -94.0, -90.8, 15.9
CC(=O)CCP(=O)(O)O + methylamine (CN) = CN=C(C)CCP(=O)(O)O + water (O): imine formation with methylamine, -9.3, -2.4, 0.4
CC(=O)CCP(=O)(O)O + water (O) = CC(O)(O)CCP(=O)(O)O: hydration of the carbonyl group, -27.3, 27.8, -4.9
CC(=O)CCP(=O)(O)O + methanol (CO) = COC(C)(O)CCP(=O)(O)O: addition of methanol to the carbonyl group, -36.5, 23.9, -4.2
CC(=O)CCP(=O)(O)O + chlorine (ClCl) = CC(=O)C(Cl)CP(=O)(O)O + hydrogen chloride (Cl): chlorination of a saturated carbon, -111.3, -108.7, 19.0
CC(=O)NCP(=O)(O)O + water (O) = acetic acid (CC(=O)O) + NCP(=O)(O)O: hydrolysis of the C(=O)-N bond, 35.1, 25.6, -4.5
CC(=O)NCP(=O)(O)O + methane (C) = ethane (CC) + O=CNCP(=O)(O)O: exchange of groups with methane, 41.3, 39.9, -7.0
CC(=O)NCP(=O)(O)O + chlorine (ClCl) = O=C(CCl)NCP(=O)(O)O + hydrogen chloride (Cl): chlorination of a saturated carbon, -107.8, -103.1, 18.1
CC(=O)NCP(=O)(O)O + chlorine (ClCl) = CC(=O)NC(Cl)P(=O)(O)O + hydrogen chloride (Cl): chlorination of a saturated carbon, -105.2, -103.2, 18.1
CC(=O)OCP(=O)(O)O + water (O) = acetic acid (CC(=O)O) + O=P(O)(O)CO: hydrolysis of the C(=O)-O bond, 19.5, 8.0, -1.4
CC(=O)OCP(=O)(O)O + methane (C) = ethane (CC) + O=COCP(=O)(O)O: exchange of groups with methane, 46.3, 45.3, -7.9
CC(=O)OCP(=O)(O)O + chlorine (ClCl) = CC(=O)OC(Cl)P(=O)(O)O + hydrogen chloride (Cl): chlorination of a saturated carbon, -101.5, -98.9, 17.3
CC(=O)OCP(=O)(O)O + chlorine (ClCl) = O=C(CCl)OCP(=O)(O)O + hydrogen chloride (Cl): chlorination of a saturated carbon, -91.0, -87.0, 15.2
CC(C)CP(=O)(O)O + methane (C) = ethane (CC) + CCCP(=O)(O)O: exchange of groups with methane, 17.1, 10.0, -1.7
CC(C)CP(=O)(O)O + chlorine (ClCl) = CC(C)C(Cl)P(=O)(O)O + hydrogen chloride (Cl): chlorination of a saturated carbon, -106.8, -102.3, 17.9
CC(C)CP(=O)(O)O + chlorine (ClCl) = CC(CCl)CP(=O)(O)O + hydrogen chloride (Cl): chlorination of a saturated carbon, -121.9, -117.8, 20.6